## Bonds broken and formed (computed, isolated molecules, 298.15 K, bond dissociation enthalpies in kcal/mol, machine-learned potential, ±0.6 kcal/mol)

CC(=O)CCC(Cl)CC(=O)O + hydrogen peroxide, OO → O=C(O)CO + CC(=O)CCC(O)Cl
Broken: C-C in CC(=O)CCC(Cl)CC(=O)O 84.2, O-O in hydrogen peroxide, OO 50.1
Formed: C-O in O=C(O)CO 90.6, C-O in CC(=O)CCC(O)Cl 98.4
ΔH = 134.3 - 189.0 = -54.7 kcal/mol